Bond lengths and angles of O=C1CC[C@H](Cc2ccccc2)C[C@@H]1Br, computed (gas phase, atoms numbered as in the SMILES, hydrogens last)

bond,length (Å)
O1=C2,1.205
C2-C3,1.513
C3-C4,1.531
C4-C5,1.525
C5-C6,1.532
C6-C7,1.504
C7:C8,1.396
C8:C9,1.389
C9:C10,1.392
C10:C11,1.390
C11:C12,1.392
C5-C13,1.528
C13-C14,1.526
C14-Br15,1.931
C14-C2,1.523
C12:C7,1.394
C3-H16,1.094
C3-H17,1.087
C4-H18,1.090
C4-H19,1.095
C5-H20,1.097
C6-H21,1.093
C6-H22,1.093
C8-H23,1.083
C9-H24,1.081
C10-H25,1.081
C11-H26,1.081
C12-H27,1.083
C13-H28,1.094
C13-H29,1.090
C14-H30,1.090

angle,value (degrees)
O1-C2-C3,123.2
O1-C2-C14,124.2
C3-C2-C14,112.6
C2-C3-C4,110.7
C3-C4-C5,111.4
C4-C5-C6,112.0
C4-C5-C13,110.1
C6-C5-C13,110.2
C5-C6-C7,112.8
C6-C7-C8,120.1
C6-C7-C12,121.4
C8-C7-C12,118.5
C7-C8-C9,120.9
C8-C9-C10,120.1